**Effects of one substituent, computed (isolated molecules, 298.15 K, from a machine-learned potential, ±2 kJ/mol)**

Addition of methanol to the carbonyl group with CO

{"substituent": "nitro", "molecule": "CC(=O)C(O)[N+](=O)[O-]", "product": "COC(C)(O)C(O)[N+](=O)[O-]", "reaction_enthalpy_kj_per_mol": -53}
{"substituent": "fluoro", "molecule": "CC(=O)C(O)F", "product": "COC(C)(O)C(O)F", "reaction_enthalpy_kj_per_mol": -53}
{"substituent": "cyano", "molecule": "CC(=O)C(O)C#N", "product": "COC(C)(O)C(O)C#N", "reaction_enthalpy_kj_per_mol": -50}
{"substituent": "methoxycarbonyl", "molecule": "COC(=O)C(O)C(C)=O", "product": "COC(=O)C(O)C(C)(O)OC", "reaction_enthalpy_kj_per_mol": -50}
{"substituent": "phenoxy", "molecule": "CC(=O)C(O)Oc1ccccc1", "product": "COC(C)(O)C(O)Oc1ccccc1", "reaction_enthalpy_kj_per_mol": -50}
{"substituent": "amino", "molecule": "CC(=O)C(N)O", "product": "COC(C)(O)C(N)O", "reaction_enthalpy_kj_per_mol": -50}
{"substituent": "chloro", "molecule": "CC(=O)C(O)Cl", "product": "COC(C)(O)C(O)Cl", "reaction_enthalpy_kj_per_mol": -47}
{"substituent": "ethynyl", "molecule": "C#CC(O)C(C)=O", "product": "C#CC(O)C(C)(O)OC", "reaction_enthalpy_kj_per_mol": -46}
{"substituent": "2-thienyl", "molecule": "CC(=O)C(O)c1cccs1", "product": "COC(C)(O)C(O)c1cccs1", "reaction_enthalpy_kj_per_mol": -46}
{"substituent": "mercapto", "molecule": "CC(=O)C(O)S", "product": "COC(C)(O)C(O)S", "reaction_enthalpy_kj_per_mol": -45}
{"substituent": "acetoxy", "molecule": "CC(=O)OC(O)C(C)=O", "product": "COC(C)(O)C(O)OC(C)=O", "reaction_enthalpy_kj_per_mol": -45}
{"substituent": "bromo", "molecule": "CC(=O)C(O)Br", "product": "COC(C)(O)C(O)Br", "reaction_enthalpy_kj_per_mol": -44}
{"substituent": "methoxymethyl", "molecule": "COCC(O)C(C)=O", "product": "COCC(O)C(C)(O)OC", "reaction_enthalpy_kj_per_mol": -43}
{"substituent": "vinyl", "molecule": "C=CC(O)C(C)=O", "product": "C=CC(O)C(C)(O)OC", "reaction_enthalpy_kj_per_mol": -42}
{"substituent": "H", "molecule": "CC(=O)CO", "product": "COC(C)(O)CO", "reaction_enthalpy_kj_per_mol": -42}
{"substituent": "cyclopropyl", "molecule": "CC(=O)C(O)C1CC1", "product": "COC(C)(O)C(O)C1CC1", "reaction_enthalpy_kj_per_mol": -41}
{"substituent": "4-cyanophenyl", "molecule": "CC(=O)C(O)c1ccc(C#N)cc1", "product": "COC(C)(O)C(O)c1ccc(C#N)cc1", "reaction_enthalpy_kj_per_mol": -41}
{"substituent": "dimethylamino", "molecule": "CC(=O)C(O)N(C)C", "product": "COC(C)(O)C(O)N(C)C", "reaction_enthalpy_kj_per_mol": -41}
{"substituent": "4-(trifluoromethyl)phenyl", "molecule": "CC(=O)C(O)c1ccc(C(F)(F)F)cc1", "product": "COC(C)(O)C(O)c1ccc(C(F)(F)F)cc1", "reaction_enthalpy_kj_per_mol": -40}
{"substituent": "benzyl", "molecule": "CC(=O)C(O)Cc1ccccc1", "product": "COC(C)(O)C(O)Cc1ccccc1", "reaction_enthalpy_kj_per_mol": -39}
{"substituent": "fluoromethyl", "molecule": "CC(=O)C(O)CF", "product": "COC(C)(O)C(O)CF", "reaction_enthalpy_kj_per_mol": -39}
{"substituent": "trifluoromethyl", "molecule": "CC(=O)C(O)C(F)(F)F", "product": "COC(C)(O)C(O)C(F)(F)F", "reaction_enthalpy_kj_per_mol": -38}
{"substituent": "4-methoxyphenyl", "molecule": "COc1ccc(C(O)C(C)=O)cc1", "product": "COc1ccc(C(O)C(C)(O)OC)cc1", "reaction_enthalpy_kj_per_mol": -38}
{"substituent": "aminomethyl", "molecule": "CC(=O)C(O)CN", "product": "COC(C)(O)C(O)CN", "reaction_enthalpy_kj_per_mol": -38}
{"substituent": "4-fluorophenyl", "molecule": "CC(=O)C(O)c1ccc(F)cc1", "product": "COC(C)(O)C(O)c1ccc(F)cc1", "reaction_enthalpy_kj_per_mol": -38}
{"substituent": "trifluoromethoxy", "molecule": "CC(=O)C(O)OC(F)(F)F", "product": "COC(C)(O)C(O)OC(F)(F)F", "reaction_enthalpy_kj_per_mol": -37}
{"substituent": "4-aminophenyl", "molecule": "CC(=O)C(O)c1ccc(N)cc1", "product": "COC(C)(O)C(O)c1ccc(N)cc1", "reaction_enthalpy_kj_per_mol": -37}
{"substituent": "chloromethyl", "molecule": "CC(=O)C(O)CCl", "product": "COC(C)(O)C(O)CCl", "reaction_enthalpy_kj_per_mol": -37}
{"substituent": "2-furyl", "molecule": "CC(=O)C(O)c1ccco1", "product": "COC(C)(O)C(O)c1ccco1", "reaction_enthalpy_kj_per_mol": -37}
{"substituent": "acetyl", "molecule": "CC(=O)C(O)C(C)=O", "product": "COC(C)(O)C(O)C(C)=O", "reaction_enthalpy_kj_per_mol": -36}
{"substituent": "carboxy", "molecule": "CC(=O)C(O)C(=O)O", "product": "COC(C)(O)C(O)C(=O)O", "reaction_enthalpy_kj_per_mol": -34}
{"substituent": "silyl", "molecule": "CC(=O)C(O)[SiH3]", "product": "COC(C)(O)C(O)[SiH3]", "reaction_enthalpy_kj_per_mol": -33}
{"substituent": "allyl", "molecule": "C=CCC(O)C(C)=O", "product": "C=CCC(O)C(C)(O)OC", "reaction_enthalpy_kj_per_mol": -33}
{"substituent": "methoxy", "molecule": "COC(O)C(C)=O", "product": "COC(O)C(C)(O)OC", "reaction_enthalpy_kj_per_mol": -31}
{"substituent": "isopropenyl", "molecule": "C=C(C)C(O)C(C)=O", "product": "C=C(C)C(O)C(C)(O)OC", "reaction_enthalpy_kj_per_mol": -29}
{"substituent": "tert-butyl", "molecule": "CC(=O)C(O)C(C)(C)C", "product": "COC(C)(O)C(O)C(C)(C)C", "reaction_enthalpy_kj_per_mol": -28}
{"substituent": "ethyl", "molecule": "CCC(O)C(C)=O", "product": "CCC(O)C(C)(O)OC", "reaction_enthalpy_kj_per_mol": -27}
{"substituent": "trimethylsilyl", "molecule": "CC(=O)C(O)[Si](C)(C)C", "product": "COC(C)(O)C(O)[Si](C)(C)C", "reaction_enthalpy_kj_per_mol": -26}
{"substituent": "dihydroxyboryl", "molecule": "CC(=O)C(O)B(O)O", "product": "COC(C)(O)C(O)B(O)O", "reaction_enthalpy_kj_per_mol": -26}
{"substituent": "dimethylphosphino", "molecule": "CC(=O)C(O)P(C)C", "product": "COC(C)(O)C(O)P(C)C", "reaction_enthalpy_kj_per_mol": -20}

Bond dissociation enthalpy

{"substituent": "dimethylamino", "molecule": "CN(C)c1ccc2ccc(N)cc2n1", "product": "CN(C)c1[c]cc2ccc(N)cc2n1 + [H]", "bond_dissociation_enthalpy_kj_per_mol": 464}
{"substituent": "phenyl", "molecule": "Nc1ccc2ccc(-c3ccccc3)nc2c1", "product": "Nc1ccc2c[c]c(-c3ccccc3)nc2c1 + [H]", "bond_dissociation_enthalpy_kj_per_mol": 468}
{"substituent": "tert-butyl", "molecule": "CC(C)(C)c1ccc2ccc(N)cc2n1", "product": "CC(C)(C)c1[c]cc2ccc(N)cc2n1 + [H]", "bond_dissociation_enthalpy_kj_per_mol": 468}
{"substituent": "vinyl", "molecule": "C=Cc1ccc2ccc(N)cc2n1", "product": "C=Cc1[c]cc2ccc(N)cc2n1 + [H]", "bond_dissociation_enthalpy_kj_per_mol": 470}
{"substituent": "isopropyl", "molecule": "CC(C)c1ccc2ccc(N)cc2n1", "product": "CC(C)c1[c]cc2ccc(N)cc2n1 + [H]", "bond_dissociation_enthalpy_kj_per_mol": 472}
{"substituent": "methyl", "molecule": "Cc1ccc2ccc(N)cc2n1", "product": "Cc1[c]cc2ccc(N)cc2n1 + [H]", "bond_dissociation_enthalpy_kj_per_mol": 472}
{"substituent": "ethyl", "molecule": "CCc1ccc2ccc(N)cc2n1", "product": "CCc1[c]cc2ccc(N)cc2n1 + [H]", "bond_dissociation_enthalpy_kj_per_mol": 473}
{"substituent": "amino", "molecule": "Nc1ccc2ccc(N)nc2c1", "product": "Nc1ccc2c[c]c(N)nc2c1 + [H]", "bond_dissociation_enthalpy_kj_per_mol": 473}
{"substituent": "aminomethyl", "molecule": "NCc1ccc2ccc(N)cc2n1", "product": "NCc1[c]cc2ccc(N)cc2n1 + [H]", "bond_dissociation_enthalpy_kj_per_mol": 473}
{"substituent": "cyclopropyl", "molecule": "Nc1ccc2ccc(C3CC3)nc2c1", "product": "Nc1ccc2c[c]c(C3CC3)nc2c1 + [H]", "bond_dissociation_enthalpy_kj_per_mol": 474}
{"substituent": "benzyl", "molecule": "Nc1ccc2ccc(Cc3ccccc3)nc2c1", "product": "Nc1ccc2c[c]c(Cc3ccccc3)nc2c1 + [H]", "bond_dissociation_enthalpy_kj_per_mol": 474}
{"substituent": "H", "molecule": "Nc1ccc2cccnc2c1", "product": "Nc1ccc2c[c]cnc2c1 + [H]", "bond_dissociation_enthalpy_kj_per_mol": 475}
{"substituent": "hydroxymethyl", "molecule": "Nc1ccc2ccc(CO)nc2c1", "product": "Nc1ccc2c[c]c(CO)nc2c1 + [H]", "bond_dissociation_enthalpy_kj_per_mol": 476}
{"substituent": "methylthio", "molecule": "CSc1ccc2ccc(N)cc2n1", "product": "CSc1[c]cc2ccc(N)cc2n1 + [H]", "bond_dissociation_enthalpy_kj_per_mol": 476}
{"substituent": "mercapto", "molecule": "Nc1ccc2ccc(S)nc2c1", "product": "Nc1ccc2c[c]c(S)nc2c1 + [H]", "bond_dissociation_enthalpy_kj_per_mol": 476}
{"substituent": "ethynyl", "molecule": "C#Cc1ccc2ccc(N)cc2n1", "product": "C#Cc1[c]cc2ccc(N)cc2n1 + [H]", "bond_dissociation_enthalpy_kj_per_mol": 478}
{"substituent": "acetamido", "molecule": "CC(=O)Nc1ccc2ccc(N)cc2n1", "product": "CC(=O)Nc1[c]cc2ccc(N)cc2n1 + [H]", "bond_dissociation_enthalpy_kj_per_mol": 478}
{"substituent": "acetoxy", "molecule": "CC(=O)Oc1ccc2ccc(N)cc2n1", "product": "CC(=O)Oc1[c]cc2ccc(N)cc2n1 + [H]", "bond_dissociation_enthalpy_kj_per_mol": 479}
{"substituent": "bromo", "molecule": "Nc1ccc2ccc(Br)nc2c1", "product": "Nc1ccc2c[c]c(Br)nc2c1 + [H]", "bond_dissociation_enthalpy_kj_per_mol": 480}
{"substituent": "trifluoromethyl", "molecule": "Nc1ccc2ccc(C(F)(F)F)nc2c1", "product": "Nc1ccc2c[c]c(C(F)(F)F)nc2c1 + [H]", "bond_dissociation_enthalpy_kj_per_mol": 480}
{"substituent": "methoxy", "molecule": "COc1ccc2ccc(N)cc2n1", "product": "COc1[c]cc2ccc(N)cc2n1 + [H]", "bond_dissociation_enthalpy_kj_per_mol": 480}
{"substituent": "chloro", "molecule": "Nc1ccc2ccc(Cl)nc2c1", "product": "Nc1ccc2c[c]c(Cl)nc2c1 + [H]", "bond_dissociation_enthalpy_kj_per_mol": 480}
{"substituent": "cyano", "molecule": "N#Cc1ccc2ccc(N)cc2n1", "product": "N#Cc1[c]cc2ccc(N)cc2n1 + [H]", "bond_dissociation_enthalpy_kj_per_mol": 481}
{"substituent": "hydroxy", "molecule": "Nc1ccc2ccc(O)nc2c1", "product": "Nc1ccc2c[c]c(O)nc2c1 + [H]", "bond_dissociation_enthalpy_kj_per_mol": 481}
{"substituent": "methoxycarbonyl", "molecule": "COC(=O)c1ccc2ccc(N)cc2n1", "product": "COC(=O)c1[c]cc2ccc(N)cc2n1 + [H]", "bond_dissociation_enthalpy_kj_per_mol": 482}
{"substituent": "fluoro", "molecule": "Nc1ccc2ccc(F)nc2c1", "product": "Nc1ccc2c[c]c(F)nc2c1 + [H]", "bond_dissociation_enthalpy_kj_per_mol": 482}
{"substituent": "acetyl", "molecule": "CC(=O)c1ccc2ccc(N)cc2n1", "product": "CC(=O)c1[c]cc2ccc(N)cc2n1 + [H]", "bond_dissociation_enthalpy_kj_per_mol": 483}
{"substituent": "formyl", "molecule": "Nc1ccc2ccc(C=O)nc2c1", "product": "Nc1ccc2c[c]c(C=O)nc2c1 + [H]", "bond_dissociation_enthalpy_kj_per_mol": 483}
{"substituent": "nitro", "molecule": "Nc1ccc2ccc([N+](=O)[O-])nc2c1", "product": "Nc1ccc2c[c]c([N+](=O)[O-])nc2c1 + [H]", "bond_dissociation_enthalpy_kj_per_mol": 483}
{"substituent": "carbamoyl", "molecule": "NC(=O)c1ccc2ccc(N)cc2n1", "product": "NC(=O)c1[c]cc2ccc(N)cc2n1 + [H]", "bond_dissociation_enthalpy_kj_per_mol": 485}
{"substituent": "methylsulfonyl", "molecule": "CS(=O)(=O)c1ccc2ccc(N)cc2n1", "product": "CS(=O)(=O)c1[c]cc2ccc(N)cc2n1 + [H]", "bond_dissociation_enthalpy_kj_per_mol": 486}
{"substituent": "carboxy", "molecule": "Nc1ccc2ccc(C(=O)O)nc2c1", "product": "Nc1ccc2c[c]c(C(=O)O)nc2c1 + [H]", "bond_dissociation_enthalpy_kj_per_mol": 486}

Deprotonation enthalpy

{"substituent": "cyano", "molecule": "N#CC1CCN(C#N)C1", "product": "N#C[C-]1CCN(C#N)C1", "deprotonation_enthalpy_kj_per_mol": 1495}
{"substituent": "methylsulfonyl", "molecule": "CS(=O)(=O)N1CCC(C#N)C1", "product": "CS(=O)(=O)N1CC[C-](C#N)C1", "deprotonation_enthalpy_kj_per_mol": 1495}
{"substituent": "nitro", "molecule": "N#CC1CCN([N+](=O)[O-])C1", "product": "N#C[C-]1CCN([N+](=O)[O-])C1", "deprotonation_enthalpy_kj_per_mol": 1495}
{"substituent": "formyl", "molecule": "N#CC1CCN(C=O)C1", "product": "N#C[C-]1CCN(C=O)C1", "deprotonation_enthalpy_kj_per_mol": 1513}
{"substituent": "acetyl", "molecule": "CC(=O)N1CCC(C#N)C1", "product": "CC(=O)N1CC[C-](C#N)C1", "deprotonation_enthalpy_kj_per_mol": 1519}
{"substituent": "trifluoromethyl", "molecule": "N#CC1CCN(C(F)(F)F)C1", "product": "N#C[C-]1CCN(C(F)(F)F)C1", "deprotonation_enthalpy_kj_per_mol": 1519}
{"substituent": "carboxy", "molecule": "N#CC1CCN(C(=O)O)C1", "product": "N#C[C-]1CCN(C(=O)O)C1", "deprotonation_enthalpy_kj_per_mol": 1520}
{"substituent": "chloro", "molecule": "N#CC1CCN(Cl)C1", "product": "N#C[C-]1CCN(Cl)C1", "deprotonation_enthalpy_kj_per_mol": 1520}
{"substituent": "carbamoyl", "molecule": "N#CC1CCN(C(N)=O)C1", "product": "N#C[C-]1CCN(C(N)=O)C1", "deprotonation_enthalpy_kj_per_mol": 1521}
{"substituent": "acetamido", "molecule": "CC(=O)NN1CCC(C#N)C1", "product": "CC(=O)NN1CC[C-](C#N)C1", "deprotonation_enthalpy_kj_per_mol": 1524}
{"substituent": "acetoxy", "molecule": "CC(=O)ON1CCC(C#N)C1", "product": "CC(=O)ON1CC[C-](C#N)C1", "deprotonation_enthalpy_kj_per_mol": 1525}
{"substituent": "methoxycarbonyl", "molecule": "COC(=O)N1CCC(C#N)C1", "product": "COC(=O)N1CC[C-](C#N)C1", "deprotonation_enthalpy_kj_per_mol": 1526}
{"substituent": "ethynyl", "molecule": "C#CN1CCC(C#N)C1", "product": "C#CN1CC[C-](C#N)C1", "deprotonation_enthalpy_kj_per_mol": 1527}
{"substituent": "phenyl", "molecule": "N#CC1CCN(c2ccccc2)C1", "product": "N#C[C-]1CCN(c2ccccc2)C1", "deprotonation_enthalpy_kj_per_mol": 1529}
{"substituent": "bromo", "molecule": "N#CC1CCN(Br)C1", "product": "N#C[C-]1CCN(Br)C1", "deprotonation_enthalpy_kj_per_mol": 1533}
{"substituent": "fluoro", "molecule": "N#CC1CCN(F)C1", "product": "N#C[C-]1CCN(F)C1", "deprotonation_enthalpy_kj_per_mol": 1534}
{"substituent": "methylthio", "molecule": "CSN1CCC(C#N)C1", "product": "CSN1CC[C-](C#N)C1", "deprotonation_enthalpy_kj_per_mol": 1536}
{"substituent": "mercapto", "molecule": "N#CC1CCN(S)C1", "product": "N#C[C-]1CCN(S)C1", "deprotonation_enthalpy_kj_per_mol": 1538}
{"substituent": "vinyl", "molecule": "C=CN1CCC(C#N)C1", "product": "C=CN1CC[C-](C#N)C1", "deprotonation_enthalpy_kj_per_mol": 1538}
{"substituent": "hydroxymethyl", "molecule": "N#CC1CCN(CO)C1", "product": "N#C[C-]1CCN(CO)C1", "deprotonation_enthalpy_kj_per_mol": 1549}
{"substituent": "amino", "molecule": "N#CC1CCN(N)C1", "product": "N#C[C-]1CCN(N)C1", "deprotonation_enthalpy_kj_per_mol": 1550}
{"substituent": "benzyl", "molecule": "N#CC1CCN(Cc2ccccc2)C1", "product": "N#C[C-]1CCN(Cc2ccccc2)C1", "deprotonation_enthalpy_kj_per_mol": 1551}
{"substituent": "aminomethyl", "molecule": "N#CC1CCN(CN)C1", "product": "N#C[C-]1CCN(CN)C1", "deprotonation_enthalpy_kj_per_mol": 1554}
{"substituent": "methoxy", "molecule": "CON1CCC(C#N)C1", "product": "CON1CC[C-](C#N)C1", "deprotonation_enthalpy_kj_per_mol": 1555}
{"substituent": "hydroxy", "molecule": "N#CC1CCN(O)C1", "product": "N#C[C-]1CCN(O)C1", "deprotonation_enthalpy_kj_per_mol": 1555}
{"substituent": "H", "molecule": "N#CC1CCNC1", "product": "N#C[C-]1CCNC1", "deprotonation_enthalpy_kj_per_mol": 1561}
{"substituent": "dimethylamino", "molecule": "CN(C)N1CCC(C#N)C1", "product": "CN(C)N1CC[C-](C#N)C1", "deprotonation_enthalpy_kj_per_mol": 1563}
{"substituent": "isopropyl", "molecule": "CC(C)N1CCC(C#N)C1", "product": "CC(C)N1CC[C-](C#N)C1", "deprotonation_enthalpy_kj_per_mol": 1563}
{"substituent": "cyclopropyl", "molecule": "N#CC1CCN(C2CC2)C1", "product": "N#C[C-]1CCN(C2CC2)C1", "deprotonation_enthalpy_kj_per_mol": 1563}
{"substituent": "ethyl", "molecule": "CCN1CCC(C#N)C1", "product": "CCN1CC[C-](C#N)C1", "deprotonation_enthalpy_kj_per_mol": 1564}
{"substituent": "tert-butyl", "molecule": "CC(C)(C)N1CCC(C#N)C1", "product": "CC(C)(C)N1CC[C-](C#N)C1", "deprotonation_enthalpy_kj_per_mol": 1565}
{"substituent": "methyl", "molecule": "CN1CCC(C#N)C1", "product": "CN1CC[C-](C#N)C1", "deprotonation_enthalpy_kj_per_mol": 1566}